**Calculated enthalpies of homolysis (isolated molecules, 298.15 K, some bonds left out, machine-learned potential, ±1.9 kJ/mol)**

C#CC1CC1OCC

bond: radicals formed, enthalpy of homolysis (kJ/mol)
- C-C: [C]#C + CCOC1[CH]C1, 565
- C-H: [C]#CC1CC1OCC + [H], 545
- C-H: C#CC1[CH]C1OCC + [H], 458
- C-H: C#CC1C[C]1OCC + [H], 430
- C-H: C#CC1CC1OC[CH2] + [H], 429
- C-H: C#C[C]1CC1OCC + [H], 418
- C-O: C#CC1[CH]C1 + CC[O], 403
- C-H: C#CC1CC1O[CH]C + [H], 401
- C-C: C#CC1CC1O[CH2] + [CH3], 370

ON=Cc1cnsc1

- C-H: ON=Cc1[c]snc1 + [H], 490
- C-C: [CH]=NO + [c]1cnsc1, 482
- C-H: ON=Cc1[c]nsc1 + [H], 463
- C-H: ON=[C]c1cnsc1 + [H], 440
- O-H: [O]N=Cc1cnsc1 + [H], 348
- N-O: [OH] + [N]=Cc1cnsc1, 265

FC(F)(F)CC=CBr

- C-F: [F] + F[C](F)CC=CBr, 534
- C-H: FC(F)(F)CC=[C]Br + [H], 457
- C-H: FC(F)(F)C[C]=CBr + [H], 454
- C-C: [CH2]C(F)(F)F + [CH]=CBr, 429
- C-H: FC(F)(F)[CH]C=CBr + [H], 368
- C-C: F[C](F)F + [CH2]C=CBr, 354
- C-Br: [CH]=CCC(F)(F)F + [Br], 337

CCN=C=S

- C-H: [CH2]CN=C=S + [H], 430
- C-H: C[CH]N=C=S + [H], 372
- C-C: [CH3] + [CH2]N=C=S, 339
- C-N: [CH2]C + [N]=C=S, 309

CC(=O)C1CC1=O

- C-H: [CH2]C(=O)C1CC1=O + [H], 404
- C-C: [CH3] + O=[C]C1CC1=O, 360

NC(=O)CNCC(=O)O

- N-H: [NH]C(=O)CNCC(=O)O + [H], 480
- C-O: NC(=O)CNC[C]=O + [OH], 458
- C-N: [NH2] + O=[C]CNCC(=O)O, 420
- N-H: NC(=O)C[N]CC(=O)O + [H], 406
- C-H: NC(=O)[CH]NCC(=O)O + [H], 363
- C-C: [CH2]NCC(N)=O + O=[C]O, 360
- C-C: N[C]=O + [CH2]NCC(=O)O, 342
- C-N: [CH2]C(N)=O + [NH]CC(=O)O, 341
- C-H: NC(=O)CN[CH]C(=O)O + [H], 338
- C-N: [NH]CC(N)=O + [CH2]C(=O)O, 328

C#CCOCC

- C-H: [C]#CCOCC + [H], 556
- C-C: [C]#C + [CH2]OCC, 499
- C-H: C#CCOC[CH2] + [H], 429
- C-H: C#CCO[CH]C + [H], 400
- C-C: C#CCO[CH2] + [CH3], 369
- C-O: C#CC[O] + [CH2]C, 364
- C-H: C#C[CH]OCC + [H], 357
- C-O: C#C[CH2] + CC[O], 302

C#Cc1ncc(F)cn1

- C-H: [C]#Cc1ncc(F)cn1 + [H], 561
- C-C: [C]#C + Fc1cn[c]nc1, 561
- C-F: C#Cc1nc[c]cn1 + [F], 523
- C-H: C#Cc1n[c]c(F)cn1 + [H], 450